## Calculated effects of one substituent (gas phase, 298.15 K, from a machine-learned potential, ±2 kJ/mol)

### Bond dissociation enthalpy

{"substituent": "2-hydroxyethyl", "molecule": "O=CCC(C=O)CCO", "product": "[CH2]C=O + O=C[CH]CCO", "bond_dissociation_enthalpy_kj_per_mol": 302.8}
{"substituent": "methylthio", "molecule": "CSC(C=O)CC=O", "product": "CS[CH]C=O + [CH2]C=O", "bond_dissociation_enthalpy_kj_per_mol": 278.7}
{"substituent": "cyano", "molecule": "N#CC(C=O)CC=O", "product": "N#C[CH]C=O + [CH2]C=O", "bond_dissociation_enthalpy_kj_per_mol": 296.2}
{"substituent": "H", "molecule": "O=CCCC=O", "product": "[CH2]C=O + [CH2]C=O", "bond_dissociation_enthalpy_kj_per_mol": 322.5}
{"substituent": "2-oxopropyl", "molecule": "CC(=O)CC(C=O)CC=O", "product": "CC(=O)C[CH]C=O + [CH2]C=O", "bond_dissociation_enthalpy_kj_per_mol": 309.2}
{"substituent": "chloromethyl", "molecule": "O=CCC(C=O)CCl", "product": "[CH2]C=O + O=C[CH]CCl", "bond_dissociation_enthalpy_kj_per_mol": 314.8}
{"substituent": "hydroxy", "molecule": "O=CCC(O)C=O", "product": "[CH2]C=O + O=C[CH]O", "bond_dissociation_enthalpy_kj_per_mol": 266.1}

{"substituent": "methylsulfonyl", "molecule": "CS(=O)(=O)c1nccc(CN)n1", "product": "CS(=O)(=O)c1n[c]cc(CN)n1 + [H]", "bond_dissociation_enthalpy_kj_per_mol": 452.5}
{"substituent": "fluoro", "molecule": "NCc1ccnc(F)n1", "product": "NCc1c[c]nc(F)n1 + [H]", "bond_dissociation_enthalpy_kj_per_mol": 452.0}
{"substituent": "isopropyl", "molecule": "CC(C)c1nccc(CN)n1", "product": "CC(C)c1n[c]cc(CN)n1 + [H]", "bond_dissociation_enthalpy_kj_per_mol": 443.0}
{"substituent": "carboxy", "molecule": "NCc1ccnc(C(=O)O)n1", "product": "NCc1c[c]nc(C(=O)O)n1 + [H]", "bond_dissociation_enthalpy_kj_per_mol": 453.1}
{"substituent": "methylthio", "molecule": "CSc1nccc(CN)n1", "product": "CSc1n[c]cc(CN)n1 + [H]", "bond_dissociation_enthalpy_kj_per_mol": 446.3}
{"substituent": "chloro", "molecule": "NCc1ccnc(Cl)n1", "product": "NCc1c[c]nc(Cl)n1 + [H]", "bond_dissociation_enthalpy_kj_per_mol": 450.0}
{"substituent": "dimethylamino", "molecule": "CN(C)c1nccc(CN)n1", "product": "CN(C)c1n[c]cc(CN)n1 + [H]", "bond_dissociation_enthalpy_kj_per_mol": 441.8}
{"substituent": "cyano", "molecule": "N#Cc1nccc(CN)n1", "product": "N#Cc1n[c]cc(CN)n1 + [H]", "bond_dissociation_enthalpy_kj_per_mol": 451.7}
{"substituent": "benzyl", "molecule": "NCc1ccnc(Cc2ccccc2)n1", "product": "NCc1c[c]nc(Cc2ccccc2)n1 + [H]", "bond_dissociation_enthalpy_kj_per_mol": 445.2}
{"substituent": "H", "molecule": "NCc1ccncn1", "product": "NCc1c[c]ncn1 + [H]", "bond_dissociation_enthalpy_kj_per_mol": 446.4}
{"substituent": "methyl", "molecule": "Cc1nccc(CN)n1", "product": "Cc1n[c]cc(CN)n1 + [H]", "bond_dissociation_enthalpy_kj_per_mol": 444.0}
{"substituent": "formyl", "molecule": "NCc1ccnc(C=O)n1", "product": "NCc1c[c]nc(C=O)n1 + [H]", "bond_dissociation_enthalpy_kj_per_mol": 449.2}
{"substituent": "hydroxymethyl", "molecule": "NCc1ccnc(CO)n1", "product": "NCc1c[c]nc(CO)n1 + [H]", "bond_dissociation_enthalpy_kj_per_mol": 447.4}
{"substituent": "trifluoromethyl", "molecule": "NCc1ccnc(C(F)(F)F)n1", "product": "NCc1c[c]nc(C(F)(F)F)n1 + [H]", "bond_dissociation_enthalpy_kj_per_mol": 451.3}
{"substituent": "cyclopropyl", "molecule": "NCc1ccnc(C2CC2)n1", "product": "NCc1c[c]nc(C2CC2)n1 + [H]", "bond_dissociation_enthalpy_kj_per_mol": 444.6}
{"substituent": "bromo", "molecule": "NCc1ccnc(Br)n1", "product": "NCc1c[c]nc(Br)n1 + [H]", "bond_dissociation_enthalpy_kj_per_mol": 449.9}
{"substituent": "acetoxy", "molecule": "CC(=O)Oc1nccc(CN)n1", "product": "CC(=O)Oc1n[c]cc(CN)n1 + [H]", "bond_dissociation_enthalpy_kj_per_mol": 450.3}
{"substituent": "ethyl", "molecule": "CCc1nccc(CN)n1", "product": "CCc1n[c]cc(CN)n1 + [H]", "bond_dissociation_enthalpy_kj_per_mol": 444.5}
{"substituent": "mercapto", "molecule": "NCc1ccnc(S)n1", "product": "NCc1c[c]nc(S)n1 + [H]", "bond_dissociation_enthalpy_kj_per_mol": 447.6}
{"substituent": "nitro", "molecule": "NCc1ccnc([N+](=O)[O-])n1", "product": "NCc1c[c]nc([N+](=O)[O-])n1 + [H]", "bond_dissociation_enthalpy_kj_per_mol": 454.9}

### Deprotonation enthalpy

{"substituent": "nitro", "molecule": "CS(=O)(=O)CNC[N+](=O)[O-]", "product": "CS(=O)(=O)CN[CH-][N+](=O)[O-]", "deprotonation_enthalpy_kj_per_mol": 1429.1}
{"substituent": "acetyl", "molecule": "CC(=O)CNCS(C)(=O)=O", "product": "CC(=O)[CH-]NCS(C)(=O)=O", "deprotonation_enthalpy_kj_per_mol": 1476.3}
{"substituent": "carboxy", "molecule": "CS(=O)(=O)CNCC(=O)O", "product": "CS(=O)(=O)CN[CH-]C(=O)O", "deprotonation_enthalpy_kj_per_mol": 1489.5}
{"substituent": "carbamoyl", "molecule": "CS(=O)(=O)CNCC(N)=O", "product": "CS(=O)(=O)CN[CH-]C(N)=O", "deprotonation_enthalpy_kj_per_mol": 1517.4}
{"substituent": "formyl", "molecule": "CS(=O)(=O)CNCC=O", "product": "CS(=O)(=O)CN[CH-]C=O", "deprotonation_enthalpy_kj_per_mol": 1459.8}
{"substituent": "cyano", "molecule": "CS(=O)(=O)CNCC#N", "product": "CS(=O)(=O)CN[CH-]C#N", "deprotonation_enthalpy_kj_per_mol": 1509.7}
{"substituent": "methylsulfonyl", "molecule": "CS(=O)(=O)CNCS(C)(=O)=O", "product": "CS(=O)(=O)[CH-]NCS(C)(=O)=O", "deprotonation_enthalpy_kj_per_mol": 1484.8}
{"substituent": "methoxycarbonyl", "molecule": "COC(=O)CNCS(C)(=O)=O", "product": "COC(=O)[CH-]NCS(C)(=O)=O", "deprotonation_enthalpy_kj_per_mol": 1493.0}